Calculated electron affinities of radicals (isolated molecules, 298.15 K, ±0.03 eV)

| radical | anion | electron affinity (eV) |
| --- | --- | --- |
| N#Cc1ccc([C]2C(=O)NC(=O)C2CO)cc1 | N#Cc1ccc([C-]2C(=O)NC(=O)C2CO)cc1 | 3.180 |
| N#Cc1ccc(C2C(=O)[N]C(=O)C2CO)cc1 | N#Cc1ccc(C2C(=O)[N-]C(=O)C2CO)cc1 | 4.755 |
| N#Cc1ccc(C2[C](CO)C(=O)NC2=O)cc1 | N#Cc1ccc(C2C(=O)NC(=O)[C-]2CO)cc1 | 2.836 |
| N#Cc1ccc(C2C(=O)NC(=O)C2C[O])cc1 | N#Cc1ccc(C2C(=O)NC(=O)C2C[O-])cc1 | 3.134 |